Computed reaction energies (gas phase, 298.15 K, ±0.6 kcal/mol)

| reaction | type | reaction enthalpy (kcal/mol) | ΔG (kcal/mol) |
| --- | --- | --- | --- |
| ONCc1cnc[nH]1 + C (methane) = CNO + Cc1cnc[nH]1 | exchange of groups with methane | 5.6 | 3.1 |
| ONCc1cnc[nH]1 + ClCl (chlorine) = ONCc1cnc(Cl)[nH]1 + Cl (hydrogen chloride) | chlorination of the aromatic ring | -27.7 | -27.2 |
| ONCc1cnc[nH]1 + ClCl (chlorine) = ONCc1[nH]cnc1Cl + Cl (hydrogen chloride) | chlorination of the aromatic ring | -28.7 | -28.2 |
| ONCc1cnc[nH]1 + O[N+](=O)[O-] (nitric acid) = O=[N+]([O-])c1ncc(CNO)[nH]1 + O (water) | nitration of the aromatic ring with nitric acid | -26.8 | -25.4 |
| ONCc1cnc[nH]1 + ClCl (chlorine) = ONC(Cl)c1cnc[nH]1 + Cl (hydrogen chloride) | chlorination of a saturated carbon | -29.9 | -29.4 |
| ONCc1cnc[nH]1 + O[N+](=O)[O-] (nitric acid) = O=[N+]([O-])c1nc[nH]c1CNO + O (water) | nitration of the aromatic ring with nitric acid | -29.2 | -27.7 |
| CC=CCS(C)(=O)=O + Br (hydrogen bromide) = CC(Br)CCS(C)(=O)=O | addition of hydrogen bromide to the C=C bond | -16.9 | -5.3 |
| CC=CCS(C)(=O)=O + BrBr (bromine) = CC(Br)C(Br)CS(C)(=O)=O | addition of bromine to the C=C bond | -26.1 | -13.7 |
| CC=CCS(C)(=O)=O + [H][H] (hydrogen) = CCCCS(C)(=O)=O | hydrogenation of the C=C bond | -27.1 | -18.5 |
| CC=CCS(C)(=O)=O + C (methane) = C=CCS(C)(=O)=O + CC (ethane) | exchange of groups with methane | 5.7 | 5.2 |
| CC=CCS(C)(=O)=O + Cl (hydrogen chloride) = CC(Cl)CCS(C)(=O)=O | addition of hydrogen chloride to the C=C bond | -15.1 | -3.6 |
| CC=CCS(C)(=O)=O + O (water) = CC(O)CCS(C)(=O)=O | addition of water to the C=C bond | -11.2 | 1.5 |
| CC=CCS(C)(=O)=O + C=CC=C (1,3-butadiene) = CC1CC=CCC1CS(C)(=O)=O | Diels-Alder reaction with 1,3-butadiene | -37.5 | -21.7 |
| CC=CCS(C)(=O)=O + O (water) = CCC(O)CS(C)(=O)=O | addition of water to the C=C bond | -10.9 | 1.2 |
| O=CCCC1CCC1 + CO (methanol) = COC(O)CCC1CCC1 | addition of methanol to the carbonyl group | -11.7 | 0.8 |
| O=CCCC1CCC1 + C#N (hydrogen cyanide) = N#CC(O)CCC1CCC1 | addition of hydrogen cyanide to the carbonyl group | -13.1 | -2.2 |
| O=CCCC1CCC1 + ClCl (chlorine) = O=CCCC1CCC1Cl + Cl (hydrogen chloride) | chlorination of a saturated carbon | -33.4 | -32.5 |
| O=CCCC1CCC1 + C (methane) = C=O (formaldehyde) + CCCC1CCC1 | exchange of groups with methane | 11.0 | 9.7 |
| O=CCCC1CCC1 + [H][H] (hydrogen) = CCCCCCC=O | opening of the four-membered ring with hydrogen | -33.1 | -25.6 |
| O=CCCC1CCC1 + OO (hydrogen peroxide) = O=C(O)CCC1CCC1 + O (water) | oxidation of the C(=O)-H group with hydrogen peroxide | -88.9 | -87.5 |
| O=CCCC1CCC1 + O (water) = OC(O)CCC1CCC1 | hydration of the carbonyl group | -7.0 | 4.3 |
| O=CCCC1CCC1 + [H][H] (hydrogen) = OCCCC1CCC1 | hydrogenation of the C=O bond | -16.1 | -7.7 |
| NCCSCC(F)(F)F + OO (hydrogen peroxide) = NCCS(=O)CC(F)(F)F + O (water) | oxidation of the sulfur atom with hydrogen peroxide | -49.1 | -47.5 |
| NCCSCC(F)(F)F + ClCl (chlorine) = NCCSC(Cl)C(F)(F)F + Cl (hydrogen chloride) | chlorination of a saturated carbon | -23.8 | -23.0 |
| NCCSCC(F)(F)F + C (methane) = CCN (ethylamine) + CSCC(F)(F)F | exchange of groups with methane | 4.0 | 1.4 |
| NCCSCC(F)(F)F + ClCl (chlorine) = NCC(Cl)SCC(F)(F)F + Cl (hydrogen chloride) | chlorination of a saturated carbon | -29.6 | -29.0 |
| NCCSCC(F)(F)F + C (methane) = CC(F)(F)F + CSCCN | exchange of groups with methane | -0.4 | -2.4 |
| NCN1CCCO1 + ClCl (chlorine) = NCN1CCC(Cl)O1 + Cl (hydrogen chloride) | chlorination of a saturated carbon | -33.6 | -32.9 |
| NCN1CCCO1 + ClCl (chlorine) = NCN1CC(Cl)CO1 + Cl (hydrogen chloride) | chlorination of a saturated carbon | -29.1 | -28.5 |
| C=CN1CC(N)CC1=O + C=CC=C (1,3-butadiene) = NC1CC(=O)N(C2CC=CCC2)C1 | Diels-Alder reaction with 1,3-butadiene | -35.6 | -21.3 |
| C=CN1CC(N)CC1=O + Br (hydrogen bromide) = CC(Br)N1CC(N)CC1=O | addition of hydrogen bromide to the C=C bond | -16.6 | -6.1 |
| C=CN1CC(N)CC1=O + ClCl (chlorine) = C=CN1C(=O)CC(N)C1Cl + Cl (hydrogen chloride) | chlorination of a saturated carbon | -32.5 | -31.7 |
| C=CN1CC(N)CC1=O + Br (hydrogen bromide) = NC1CC(=O)N(CCBr)C1 | addition of hydrogen bromide to the C=C bond | -13.2 | -2.5 |
| C=CN1CC(N)CC1=O + O (water) = CC(O)N1CC(N)CC1=O | addition of water to the C=C bond | -12.5 | -1.2 |
| C=CN1CC(N)CC1=O + Cl (hydrogen chloride) = NC1CC(=O)N(CCCl)C1 | addition of hydrogen chloride to the C=C bond | -10.4 | -0.1 |
| C=CN1CC(N)CC1=O + O (water) = NC1CC(=O)N(CCO)C1 | addition of water to the C=C bond | -5.8 | 5.7 |
| C=CN1CC(N)CC1=O + [H][H] (hydrogen) = CCN1CC(N)CC1=O | hydrogenation of the C=C bond | -26.0 | -17.9 |